Reaction energies (computed, gas phase, 298.15 K, from a machine-learned potential, ±2 kJ/mol)

| reaction | type | heat of reaction (kJ/mol) | ΔG (kJ/mol) |
| --- | --- | --- | --- |
| CSCOC=O + hydrogen peroxide, OO -> CSCOC(=O)O + water, O | oxidation of the C(=O)-H group with hydrogen peroxide | -340 | -334 |
| CSCOC=O + chlorine, ClCl -> O=COCSCCl + hydrogen chloride, Cl | chlorination of a saturated carbon | -116 | -111 |
| CSCOC=O + chlorine, ClCl -> CSC(Cl)OC=O + hydrogen chloride, Cl | chlorination of a saturated carbon | -116 | -113 |
| CSCOC=O + water, O -> CSCO + formic acid, O=CO | hydrolysis of the C(=O)-O bond | 5 | 0 |
| CSCOC=O + hydrogen peroxide, OO -> CS(=O)COC=O + water, O | oxidation of the sulfur atom with hydrogen peroxide | -205 | -199 |
| CC1C=CCOO1 + hydrogen bromide, Br -> CC1OOCCC1Br | addition of hydrogen bromide to the C=C bond | -79 | -33 |
| CC1C=CCOO1 + hydrogen chloride, Cl -> CC1OOCCC1Cl | addition of hydrogen chloride to the C=C bond | -71 | -25 |
| CC1C=CCOO1 + bromine, BrBr -> CC1OOCC(Br)C1Br | addition of bromine to the C=C bond | -125 | -77 |
| CC1C=CCOO1 + hydrogen bromide, Br -> CC1CC(Br)COO1 | addition of hydrogen bromide to the C=C bond | -79 | -34 |
| CC1C=CCOO1 + chlorine, ClCl -> CC1(Cl)C=CCOO1 + hydrogen chloride, Cl | chlorination of a saturated carbon | -136 | -133 |
| CC1C=CCOO1 + hydrogen chloride, Cl -> CC1CC(Cl)COO1 | addition of hydrogen chloride to the C=C bond | -71 | -25 |
| CC1C=CCOO1 + chlorine, ClCl -> CC1C=CC(Cl)OO1 + hydrogen chloride, Cl | chlorination of a saturated carbon | -132 | -130 |
| CC1C=CCOO1 + water, O -> CC1OOCCC1O | addition of water to the C=C bond | -38 | 10 |
| N#CCOC(=O)NCS + water, O -> NC(=O)COC(=O)NCS | addition of water to the C≡N bond | -92 | -43 |
| N#CCOC(=O)NCS + methane, C -> hydrogen cyanide, C#N + CCOC(=O)NCS | exchange of groups with methane | 9 | 8 |
| N#CCOC(=O)NCS + chlorine, ClCl -> N#CC(Cl)OC(=O)NCS + hydrogen chloride, Cl | chlorination of a saturated carbon | -103 | -100 |
| N#CCOC(=O)NCS + water, O -> N#CCOC(=O)O + NCS | hydrolysis of the C(=O)-N bond | 37 | 30 |
| N#CCOC(=O)NCS + methane, C -> acetonitrile, CC#N + COC(=O)NCS | exchange of groups with methane | -12 | -18 |
| N#CCOC(=O)NCS + chlorine, ClCl -> N#CCOC(=O)NC(S)Cl + hydrogen chloride, Cl | chlorination of a saturated carbon | -110 | -108 |
| N#CCOC(=O)NCS + water, O -> N#CCO + O=C(O)NCS | hydrolysis of the C(=O)-O bond | 8 | 1 |
| Cc1cc(S)oc1O + chlorine, ClCl -> Oc1oc(S)cc1CCl + hydrogen chloride, Cl | chlorination of a saturated carbon | -114 | -109 |
| Cc1cc(S)oc1O + chlorine, ClCl -> Cc1c(O)oc(S)c1Cl + hydrogen chloride, Cl | chlorination of the aromatic ring | -115 | -113 |
| CCC=NCC(C)=O + chlorine, ClCl -> CCC=NCC(=O)CCl + hydrogen chloride, Cl | chlorination of a saturated carbon | -103 | -99 |
| CCC=NCC(C)=O + methanol, CO -> CCC=NCC(C)(O)OC | addition of methanol to the carbonyl group | -50 | 8 |
| CCC=NCC(C)=O + methane, C -> C=NCC(C)=O + propane, CCC | exchange of groups with methane | 37 | 31 |
| CCC=NCC(C)=O + methylamine, CN -> CCC=NCC(C)=NC + water, O | imine formation with methylamine | 0 | 3 |
| CCC=NCC(C)=O + water, O -> CCC=NCC(C)(O)O | hydration of the carbonyl group | -36 | 15 |
| CCC=NCC(C)=O + hydrogen, [H][H] -> CCC=NCC(C)O | hydrogenation of the C=O bond | -69 | -30 |
| CCC=NCC(C)=O + hydrogen, [H][H] -> CCCNCC(C)=O | hydrogenation of the C=N bond | -84 | -47 |
| CCC=NCC(C)=O + hydrogen cyanide, C#N -> CCC=NCC(C)(O)C#N | addition of hydrogen cyanide to the carbonyl group | -62 | -11 |
| CN(C)N1C=CNC=C1 + hydrogen bromide, Br -> CN(C)N1C=CNC(Br)C1 | addition of hydrogen bromide to the C=C bond | -69 | -23 |
| CN(C)N1C=CNC=C1 + hydrogen chloride, Cl -> CN(C)N1C=CNCC1Cl | addition of hydrogen chloride to the C=C bond | -59 | -13 |
| CN(C)N1C=CNC=C1 + water, O -> CN(C)N1C=CNCC1O | addition of water to the C=C bond | -51 | -1 |
| CN(C)N1C=CNC=C1 + hydrogen chloride, Cl -> CN(C)N1C=CNC(Cl)C1 | addition of hydrogen chloride to the C=C bond | -59 | -13 |
| CN(C)N1C=CNC=C1 + hydrogen bromide, Br -> CN(C)N1C=CNCC1Br | addition of hydrogen bromide to the C=C bond | -75 | -29 |
| CN(C)N1C=CNC=C1 + bromine, BrBr -> CN(C)N1C=CNC(Br)C1Br | addition of bromine to the C=C bond | -142 | -96 |
| CN(C)N1C=CNC=C1 + hydrogen, [H][H] -> CN(C)N1C=CNCC1 | hydrogenation of the C=C bond | -101 | -63 |
| CN(C)N1C=CNC=C1 + chlorine, ClCl -> CN(CCl)N1C=CNC=C1 + hydrogen chloride, Cl | chlorination of a saturated carbon | -138 | -137 |
| COCSC[N+](=O)[O-] + chlorine, ClCl -> COC(Cl)SC[N+](=O)[O-] + hydrogen chloride, Cl | chlorination of a saturated carbon | -123 | -120 |
| COCSC[N+](=O)[O-] + chlorine, ClCl -> COCSC(Cl)[N+](=O)[O-] + hydrogen chloride, Cl | chlorination of a saturated carbon | -91 | -87 |
| COCSC[N+](=O)[O-] + hydrogen peroxide, OO -> COCS(=O)C[N+](=O)[O-] + water, O | oxidation of the sulfur atom with hydrogen peroxide | -187 | -182 |
| COCSC[N+](=O)[O-] + 3 hydrogen, [H][H] -> COCSCN + 2 water, O | reduction of the nitro group with hydrogen | -443 | -429 |
| OCCc1ncns1 -> O=CCc1ncns1 + hydrogen, [H][H] | loss of hydrogen from the alcohol | 89 | 48 |
| OCCc1ncns1 + methane, C -> CCc1ncns1 + methanol, CO | exchange of groups with methane | 32 | 21 |
| OCCc1ncns1 + nitric acid, O[N+](=O)[O-] -> O=[N+]([O-])c1nsc(CCO)n1 + water, O | nitration of the aromatic ring with nitric acid | -87 | -82 |
| OCCc1ncns1 + chlorine, ClCl -> OC(Cl)Cc1ncns1 + hydrogen chloride, Cl | chlorination of a saturated carbon | -143 | -139 |
| OCCc1ncns1 + chlorine, ClCl -> OCCc1nc(Cl)ns1 + hydrogen chloride, Cl | chlorination of the aromatic ring | -114 | -112 |
| OCCc1ncns1 + chlorine, ClCl -> OCC(Cl)c1ncns1 + hydrogen chloride, Cl | chlorination of a saturated carbon | -111 | -109 |
| OCCc1ncns1 -> C=Cc1ncns1 + water, O | loss of water | 40 | -8 |
| CNc1cc[nH]n1 + nitric acid, O[N+](=O)[O-] -> CNc1cc([N+](=O)[O-])[nH]n1 + water, O | nitration of the aromatic ring with nitric acid | -114 | -109 |
| CNc1cc[nH]n1 + chlorine, ClCl -> CNc1n[nH]cc1Cl + hydrogen chloride, Cl | chlorination of the aromatic ring | -112 | -111 |
| CNc1cc[nH]n1 + chlorine, ClCl -> ClCNc1cc[nH]n1 + hydrogen chloride, Cl | chlorination of a saturated carbon | -137 | -134 |
| CNc1cc[nH]n1 + nitric acid, O[N+](=O)[O-] -> CNc1n[nH]cc1[N+](=O)[O-] + water, O | nitration of the aromatic ring with nitric acid | -136 | -130 |
| CNc1cc[nH]n1 + chlorine, ClCl -> CNc1cc(Cl)[nH]n1 + hydrogen chloride, Cl | chlorination of the aromatic ring | -112 | -111 |
| C=C(O)CCF + 1,3-butadiene, C=CC=C -> OC1(CCF)CC=CCC1 | Diels-Alder reaction with 1,3-butadiene | -159 | -97 |
| C=C(O)CCF + water, O -> CC(O)(O)CCF | addition of water to the C=C bond | -78 | -29 |
| C=C(O)CCF + chlorine, ClCl -> C=C(O)CC(F)Cl + hydrogen chloride, Cl | chlorination of a saturated carbon | -131 | -130 |
| C=C(O)CCF + water, O -> OCC(O)CCF | addition of water to the C=C bond | -24 | 26 |
| C=C(O)CCF + bromine, BrBr -> OC(Br)(CBr)CCF | addition of bromine to the C=C bond | -114 | -66 |
| C=C(O)CCF + hydrogen bromide, Br -> OC(CBr)CCF | addition of hydrogen bromide to the C=C bond | -55 | -11 |
| C=C(O)CCF + hydrogen chloride, Cl -> OC(CCl)CCF | addition of hydrogen chloride to the C=C bond | -47 | -4 |
| C=C(O)CCF + hydrogen bromide, Br -> CC(O)(Br)CCF | addition of hydrogen bromide to the C=C bond | -80 | -34 |
| CN(CF)[N+](=O)[O-] + chlorine, ClCl -> O=[N+]([O-])N(CF)CCl + hydrogen chloride, Cl | chlorination of a saturated carbon | -109 | -108 |
| CN(CF)[N+](=O)[O-] + chlorine, ClCl -> CN(C(F)Cl)[N+](=O)[O-] + hydrogen chloride, Cl | chlorination of a saturated carbon | -113 | -111 |
| CS(=O)(=O)CC(=S)CN + methane, C -> CCS(C)(=O)=O + NCC=S | exchange of groups with methane | 26 | 14 |
| CS(=O)(=O)CC(=S)CN + methane, C -> ethylamine, CCN + CS(=O)(=O)CC=S | exchange of groups with methane | 40 | 28 |
| CS(=O)(=O)CC(=S)CN + chlorine, ClCl -> CS(=O)(=O)C(Cl)C(=S)CN + hydrogen chloride, Cl | chlorination of a saturated carbon | -92 | -91 |
| CS(=O)(=O)CC(=S)CN + chlorine, ClCl -> NCC(=S)CS(=O)(=O)CCl + hydrogen chloride, Cl | chlorination of a saturated carbon | -96 | -94 |